**Deprotonation enthalpy by substituent, calculated (gas phase, 298.15 K, ±2 kJ/mol)**

| substituent | molecule | product | deprotonation enthalpy (kJ/mol) |
| --- | --- | --- | --- |
| cyano | N#CCC(=O)OC[N+](=O)[O-] | N#C[CH-]C(=O)OC[N+](=O)[O-] | 1365 |
| dimethylamino | CN(C)CC(=O)OC[N+](=O)[O-] | CN(C)[CH-]C(=O)OC[N+](=O)[O-] | 1481 |
| fluoro | O=C(CF)OC[N+](=O)[O-] | O=C([CH-]F)OC[N+](=O)[O-] | 1477 |
| dimethoxyphosphoryl | COP(=O)(CC(=O)OC[N+](=O)[O-])OC | COP(=O)([CH-]C(=O)OC[N+](=O)[O-])OC | 1399 |
| vinyl | C=CCC(=O)OC[N+](=O)[O-] | C=C[CH-]C(=O)OC[N+](=O)[O-] | 1430 |
| H | CC(=O)OC[N+](=O)[O-] | [CH2-]C(=O)OC[N+](=O)[O-] | 1491 |
| phenyl | O=C(Cc1ccccc1)OC[N+](=O)[O-] | O=C([CH-]c1ccccc1)OC[N+](=O)[O-] | 1419 |
| chloro | O=C(CCl)OC[N+](=O)[O-] | O=C([CH-]Cl)OC[N+](=O)[O-] | 1445 |
| carboxy | O=C(O)CC(=O)OC[N+](=O)[O-] | O=C(O)[CH-]C(=O)OC[N+](=O)[O-] | 1354 |
| methoxycarbonyl | COC(=O)CC(=O)OC[N+](=O)[O-] | COC(=O)[CH-]C(=O)OC[N+](=O)[O-] | 1399 |
| ethynyl | C#CCC(=O)OC[N+](=O)[O-] | C#C[CH-]C(=O)OC[N+](=O)[O-] | 1416 |
| methylthio | CSCC(=O)OC[N+](=O)[O-] | CS[CH-]C(=O)OC[N+](=O)[O-] | 1443 |